Reaction thermochemistry, calculated (gas phase, 298.15 K, ±3 kJ/mol):

reaction	type	reaction enthalpy (kJ/mol)	ΔG (kJ/mol)
CC(O)c1ccc(O)nc1 → CC(=O)c1ccc(O)nc1 + hydrogen ([H][H])	reverse of the hydrogenation of the C=O bond	48	12
O=C(CCl)c1ccc(S)nc1 + hydrogen chloride (Cl) → CC(=O)c1ccc(S)nc1 + chlorine (ClCl)	reverse of the chlorination of a saturated carbon	100	97
CC(=O)c1ccc([N+](=O)[O-])nc1[N+](=O)[O-] + water (O) → CC(=O)c1ccc([N+](=O)[O-])nc1 + nitric acid (O[N+](=O)[O-])	reverse of the nitration of the aromatic ring with nitric acid	86	80